## Reaction energies, computed (isolated molecules, 298.15 K, ±3 kJ/mol)

reaction                                                                                               ΔH (kJ/mol)
CC(=O)OCCN + water (O) = acetic acid (CC(=O)O) + ethanolamine (NCCO)                                   10
CC(=O)OCCN + methane (C) = ethane (CC) + NCCOC=O                                                       41
CC(=O)OCF + chlorine (ClCl) = CC(=O)OC(F)Cl + hydrogen chloride (Cl)                                   -120
CC(=O)OCF + water (O) = acetic acid (CC(=O)O) + OCF                                                    -1
CC(=O)OCN + water (O) = acetic acid (CC(=O)O) + NCO                                                    15
CC(=O)OCN + chlorine (ClCl) = CC(=O)OC(N)Cl + hydrogen chloride (Cl)                                   -128
CC(=O)OCOC(F)(F)F + chlorine (ClCl) = O=C(CCl)OCOC(F)(F)F + hydrogen chloride (Cl)                     -90
CC(=O)OCOC(F)(F)F + water (O) = acetic acid (CC(=O)O) + OCOC(F)(F)F                                    0
CC(=O)OCP(C)C + chlorine (ClCl) = CC(=O)OCP(C)CCl + hydrogen chloride (Cl)                             -108
CC(=O)OCP(C)C + methane (C) = ethane (CC) + CP(C)COC=O                                                 43
CC(=O)OCS + chlorine (ClCl) = O=C(CCl)OCS + hydrogen chloride (Cl)                                     -95
CC(=O)OCS + water (O) = acetic acid (CC(=O)O) + OCS                                                    13
CC(=O)OC[SiH3] + methane (C) = ethane (CC) + O=COC[SiH3]                                               42
CC(=O)OC[SiH3] + chlorine (ClCl) = O=C(CCl)OC[SiH3] + hydrogen chloride (Cl)                           -96
CC(=O)OC[Si](C)(C)C + chlorine (ClCl) = CC(=O)OC(Cl)[Si](C)(C)C + hydrogen chloride (Cl)               -129
CC(=O)OC[Si](C)(C)C + methane (C) = ethane (CC) + C[Si](C)(C)COC=O                                     41
CC(=O)OCc1ccc(C#N)cc1 + water (O) = acetic acid (CC(=O)O) + N#Cc1ccc(CO)cc1                            18
CC(=O)OCc1ccc(C#N)cc1 + nitric acid (O[N+](=O)[O-]) = CC(=O)OCc1ccc(C#N)c([N+](=O)[O-])c1 + water (O)  -98
CC(=O)OCc1ccc(F)cc1 + chlorine (ClCl) = O=C(CCl)OCc1ccc(F)cc1 + hydrogen chloride (Cl)                 -96
CC(=O)OCc1ccc(F)cc1 + methane (C) = methyl acetate (COC(C)=O) + Cc1ccc(F)cc1                           18
CC(=O)OCc1cccs1 + water (O) = acetic acid (CC(=O)O) + 2-hydroxymethylthiophene (OCc1cccs1)             16
CC(=O)OCc1cccs1 + methane (C) = ethane (CC) + O=COCc1cccs1                                             42
CC(=O)OCc1ccncc1 + chlorine (ClCl) = CC(=O)OCc1ccnc(Cl)c1 + hydrogen chloride (Cl)                     -129
CC(=O)OCc1ccncc1 + chlorine (ClCl) = CC(=O)OCc1ccncc1Cl + hydrogen chloride (Cl)                       -121